## Reaction thermochemistry, calculated (gas phase, 298.15 K, ±3 kJ/mol)

| reaction | reaction enthalpy (kJ/mol) | ΔG (kJ/mol) |
| --- | --- | --- |
| CC(=S)CN + ClCl (chlorine) ⇌ CC(=S)C(N)Cl + Cl (hydrogen chloride) | -146 | -142 |
| CC(=O)c1cccc(F)c1 + C (methane) ⇌ CC=O (acetaldehyde) + Cc1cccc(F)c1 | 40 | 28 |
| N#Cc1ccc(C(O)=CC(=O)CC(F)(F)F)cc1 + O (water) ⇌ N#Cc1ccc(C(O)=CC(O)(O)CC(F)(F)F)cc1 | 16 | 65 |